Calculated enthalpies of isomers (gas phase, 298.15 K):

**C13H15NOS (±0.011 eV)**

isomer	enthalpy above the lowest of these (eV)
C=C[C@@H](S/C=C/c1ccc(N)cc1)[C@@H]1CO1	0.000
C=C[C@@H](S/C=C/c1ccc(N)cc1)[C@H]1CO1	0.018
C=C[C@@H](S/C=C\c1ccc(N)cc1)[C@@H]1CO1	0.029
C=C[C@@H](S/C=C\c1ccc(N)cc1)[C@H]1CO1	0.062

**C11H22N2 (±0.01 eV)**

isomer	enthalpy above the lowest of these (eV)
C=C[C@H](C[C@H](C=C)N(C)C)N(C)C	0.000
C=C[C@@H](C[C@H](C=C)N(C)C)N(C)C	0.047

**C11H9NO3S (±0.03 eV)**

isomer	enthalpy above the lowest of these (eV)
CS(=O)(=O)c1ccc2ccc(C=O)nc2c1	0.000
CS(=O)(=O)c1ccc2ccc(C=O)cc2n1	0.035
COc1cccc(C(=O)Oc2ccns2)c1	0.217
O=[N+]([O-])c1ccc(-c2ccc(CO)s2)cc1	2.480
COc1ccc(-c2ccc([N+](=O)[O-])s2)cc1	2.890
COc1ccc(-c2ccc([N+](=O)[O-])cc2)s1	2.910